Relaxed molecules: calculated positions (Å); atoms in the order of the SMILES, hydrogens last

C1=C[C@H](Oc2ccccc2)CCC1

Bonds of each atom but hydrogen, with their lengths:
C1: C2 1.334, C13 1.500, H14 1.084
C2: C1 1.334, C3 1.504, H15 1.082
C3: C2 1.504, O4 1.428, C11 1.515, H16 1.097
O4: C3 1.428, C5 1.362
C5: O4 1.362, C6 1.397, C10 1.392
C6: C5 1.397, C7 1.384, H17 1.082
C7: C6 1.384, C8 1.394, H18 1.081
C8: C7 1.394, C9 1.385, H19 1.081
C9: C8 1.385, C10 1.396, H20 1.082
C10: C5 1.392, C9 1.396, H21 1.078
C11: C3 1.515, C12 1.523, H22 1.089, H23 1.093
C12: C11 1.523, C13 1.526, H24 1.089, H25 1.092
C13: C1 1.500, C12 1.526, H26 1.092, H27 1.094

Double bond: C1=C2
Aromatic bonds: C5:C6, C5:C10, C6:C7, C7:C8, C8:C9, C9:C10

C1: at (-2.065, 1.358, -1.367)
C2: at (-0.906, 0.822, -0.981)
C3: at (-0.733, 0.125, 0.340)
O4: at (0.050, -1.060, 0.190)
C5: at (1.403, -0.934, 0.093)
C6: at (2.111, -2.137, 0.031)
C7: at (3.492, -2.127, -0.052)
C8: at (4.191, -0.921, -0.079)
C9: at (3.484, 0.269, -0.023)
C10: at (2.091, 0.276, 0.061)
C11: at (-2.071, -0.299, 0.911)
C12: at (-3.028, 0.886, 0.901)
C13: at (-3.308, 1.344, -0.527)
H14: at (-2.131, 1.818, -2.346)
H15: at (-0.046, 0.854, -1.637)
H16: at (-0.230, 0.782, 1.061)
H17: at (1.554, -3.064, 0.057)
H18: at (4.028, -3.065, -0.093)
H19: at (5.270, -0.915, -0.141)
H20: at (4.010, 1.214, -0.048)
H21: at (1.569, 1.219, 0.094)
H22: at (-1.929, -0.689, 1.918)
H23: at (-2.465, -1.109, 0.292)
H24: at (-3.959, 0.626, 1.403)
H25: at (-2.583, 1.709, 1.465)
H26: at (-3.763, 2.337, -0.527)
H27: at (-4.040, 0.679, -0.995)

CS/C=C/C=C\C=C/c1ccc(N)cc1

Bonds of each atom but hydrogen, with their lengths:
C1: S2 1.795, H16 1.087, H17 1.088, H18 1.090
S2: C1 1.795, C3 1.734
C3: S2 1.734, C4 1.345, H19 1.084
C4: C3 1.345, C5 1.445, H20 1.079
C5: C4 1.445, C6 1.349, H21 1.085
C6: C5 1.349, C7 1.463, H22 1.085
C7: C6 1.463, C8 1.350, H23 1.086
C8: C7 1.350, C9 1.464, H24 1.086
C9: C8 1.464, C10 1.400, C15 1.401
C10: C9 1.400, C11 1.387, H25 1.083
C11: C10 1.387, C12 1.396, H26 1.082
C12: C11 1.396, N13 1.394, C14 1.398
N13: C12 1.394, H27 1.006, H28 1.005
C14: C12 1.398, C15 1.386, H29 1.082
C15: C9 1.401, C14 1.386, H30 1.079

Double bonds: C3=C4, C5=C6, C7=C8
Aromatic bonds: C9:C10, C9:C15, C10:C11, C11:C12, C12:C14, C14:C15

C1: at (-0.703, 1.370, 2.276)
S2: at (-2.397, 0.777, 2.286)
C3: at (-2.220, -0.797, 1.580)
C4: at (-1.080, -1.399, 1.195)
C5: at (-1.077, -2.683, 0.532)
C6: at (-0.001, -3.265, -0.037)
C7: at (1.378, -2.778, -0.070)
C8: at (1.898, -1.559, -0.327)
C9: at (1.272, -0.306, -0.754)
C10: at (1.969, 0.890, -0.547)
C11: at (1.440, 2.118, -0.916)
C12: at (0.188, 2.190, -1.529)
N13: at (-0.331, 3.412, -1.955)
C14: at (-0.505, 1.000, -1.769)
C15: at (0.026, -0.222, -1.388)
H16: at (-0.737, 2.389, 2.653)
H17: at (-0.075, 0.766, 2.928)
H18: at (-0.302, 1.369, 1.262)
H19: at (-3.175, -1.289, 1.433)
H20: at (-0.127, -0.913, 1.338)
H21: at (-2.023, -3.212, 0.490)
H22: at (-0.138, -4.262, -0.442)
H23: at (2.113, -3.551, 0.135)
H24: at (2.976, -1.486, -0.219)
H25: at (2.944, 0.855, -0.078)
H26: at (2.002, 3.025, -0.737)
H27: at (0.014, 4.211, -1.451)
H28: at (-1.332, 3.433, -2.039)
H29: at (-1.468, 1.036, -2.262)
H30: at (-0.533, -1.124, -1.586)

CN(C)[C@H](O)CC1CC1

Bonds of each atom but hydrogen, with their lengths:
C1: N2 1.454, H10 1.089, H11 1.087, H12 1.098
N2: C1 1.454, C3 1.449, C4 1.454
C3: N2 1.449, H13 1.089, H14 1.088, H15 1.100
C4: N2 1.454, O5 1.412, C6 1.521, H16 1.097
O5: C4 1.412, H17 0.962
C6: C4 1.521, C7 1.505, H18 1.091, H19 1.094
C7: C6 1.505, C8 1.502, C9 1.500, H20 1.080
C8: C7 1.502, C9 1.506, H21 1.079, H22 1.081
C9: C7 1.500, C8 1.506, H23 1.080, H24 1.079

C1: at (-1.289, 0.714, -2.191)
N2: at (0.112, 0.528, -1.849)
C3: at (0.758, 1.797, -1.579)
C4: at (0.332, -0.446, -0.792)
O5: at (0.067, -1.742, -1.287)
C6: at (-0.510, -0.286, 0.465)
C7: at (-0.018, -1.168, 1.581)
C8: at (1.108, -0.677, 2.445)
C9: at (-0.287, -0.779, 3.004)
H10: at (-1.353, 1.251, -3.136)
H11: at (-1.765, -0.256, -2.311)
H12: at (-1.839, 1.289, -1.434)
H13: at (0.677, 2.433, -2.459)
H14: at (1.813, 1.638, -1.366)
H15: at (0.309, 2.339, -0.733)
H16: at (1.390, -0.355, -0.517)
H17: at (0.514, -1.798, -2.137)
H18: at (-1.549, -0.518, 0.225)
H19: at (-0.468, 0.758, 0.790)
H20: at (-0.025, -2.225, 1.359)
H21: at (1.844, -1.388, 2.787)
H22: at (1.492, 0.313, 2.244)
H23: at (-0.826, 0.141, 3.174)
H24: at (-0.488, -1.562, 3.719)